Bond lengths and angles of COC(=O)[C@@]12CCCC[C@H]1CCC2, computed (isolated molecules, atoms numbered as in the SMILES, hydrogens last)

| bond | length (Å) |
| --- | --- |
| C1-O2 | 1.430 |
| O2-C3 | 1.347 |
| C3=O4 | 1.206 |
| C3-C5 | 1.522 |
| C5-C6 | 1.526 |
| C6-C7 | 1.531 |
| C7-C8 | 1.530 |
| C8-C9 | 1.531 |
| C9-C10 | 1.518 |
| C10-C11 | 1.530 |
| C11-C12 | 1.553 |
| C12-C13 | 1.543 |
| C10-C5 | 1.535 |
| C13-C5 | 1.536 |

| angle | value (degrees) |
| --- | --- |
| C1-O2-C3 | 114.4 |
| O2-C3-O4 | 122.1 |
| O2-C3-C5 | 110.9 |
| O4-C3-C5 | 126.9 |
| C3-C5-C6 | 110.1 |
| C3-C5-C10 | 112.3 |
| C3-C5-C13 | 107.0 |
| C6-C5-C10 | 109.2 |
| C6-C5-C13 | 117.3 |
| C10-C5-C13 | 100.6 |
| C5-C6-C7 | 109.4 |
| C6-C7-C8 | 112.3 |
| C7-C8-C9 | 112.5 |
| C8-C9-C10 | 109.0 |